# Acidities (computed, isolated molecules, 298.15 K, ±2 kJ/mol)

## CP(C)CC(=O)Cc1ccco1

ion formed	atom	deprotonation enthalpy (kJ/mol)
CP(C)CC(=O)[CH-]c1ccco1	C	1453
CP(C)[CH-]C(=O)Cc1ccco1	C	1467

## CCOC1CC(NO)N1

ion formed	atom	deprotonation enthalpy (kJ/mol)
CCOC1CC(NO)[N-]1	N	1553
CCOC1CC(N[O-])N1	O	1561
CCOC1CC([N-]O)N1	N	1586

## CC(=O)NC1CCCC(Cl)O1

ion formed	atom	deprotonation enthalpy (kJ/mol)
CC(=O)[N-]C1CCCC(Cl)O1	N	1472
[CH2-]C(=O)NC1CCCC(Cl)O1	C	1557